# Effects of one substituent, calculated (isolated molecules, 298.15 K, machine-learned potential, ±0.02 eV)

## Bond dissociation enthalpy

substituent: molecule | product | bond dissociation enthalpy (eV)
- tert-butyl: CC(N)C(=O)NCC(C)(C)C | CC(N)C(=O)[N]CC(C)(C)C + [H] | 4.717
- isopropyl: CC(C)CNC(=O)C(C)N | CC(C)C[N]C(=O)C(C)N + [H] | 4.725
- methylthio: CSCNC(=O)C(C)N | CSC[N]C(=O)C(C)N + [H] | 4.736
- ethynyl: C#CCNC(=O)C(C)N | C#CC[N]C(=O)C(C)N + [H] | 4.773
- methyl: CCNC(=O)C(C)N | CC[N]C(=O)C(C)N + [H] | 4.719
- benzyl: CC(N)C(=O)NCCc1ccccc1 | CC(N)C(=O)[N]CCc1ccccc1 + [H] | 4.805
- vinyl: C=CCNC(=O)C(C)N | C=CC[N]C(=O)C(C)N + [H] | 4.758
- mercapto: CC(N)C(=O)NCS | CC(N)C(=O)[N]CS + [H] | 4.753
- amino: CC(N)C(=O)NCN | CC(N)C(=O)[N]CN + [H] | 4.762
- formyl: CC(N)C(=O)NCC=O | CC(N)C(=O)[N]CC=O + [H] | 4.779
- fluoro: CC(N)C(=O)NCF | CC(N)C(=O)[N]CF + [H] | 4.844
- bromo: CC(N)C(=O)NCBr | CC(N)C(=O)[N]CBr + [H] | 4.803
- acetamido: CC(=O)NCNC(=O)C(C)N | CC(=O)NC[N]C(=O)C(C)N + [H] | 4.970
- hydroxymethyl: CC(N)C(=O)NCCO | CC(N)C(=O)[N]CCO + [H] | 4.795
- carbamoyl: CC(N)C(=O)NCC(N)=O | CC(N)C(=O)[N]CC(N)=O + [H] | 4.819
- cyano: CC(N)C(=O)NCC#N | CC(N)C(=O)[N]CC#N + [H] | 4.824
- allyl: C=CCCNC(=O)C(C)N | C=CCC[N]C(=O)C(C)N + [H] | 4.767
- 4-methylphenyl: Cc1ccc(CNC(=O)C(C)N)cc1 | Cc1ccc(C[N]C(=O)C(C)N)cc1 + [H] | 4.700
- methoxy: COCNC(=O)C(C)N | COC[N]C(=O)C(C)N + [H] | 4.784
- chloro: CC(N)C(=O)NCCl | CC(N)C(=O)[N]CCl + [H] | 4.882

## Oxidation of the sulfur atom with hydrogen peroxide with OO

substituent: molecule | product | reaction enthalpy (eV)
- ethyl: CCCSC[N+](=O)[O-] | CCCS(=O)C[N+](=O)[O-] + O | -2.061
- acetyl: CC(=O)CSC[N+](=O)[O-] | CC(=O)CS(=O)C[N+](=O)[O-] + O | -2.048
- formyl: O=CCSC[N+](=O)[O-] | O=CCS(=O)C[N+](=O)[O-] + O | -1.997
- methoxy: COCSC[N+](=O)[O-] | COCS(=O)C[N+](=O)[O-] + O | -1.941
- carbamoyl: NC(=O)CSC[N+](=O)[O-] | NC(=O)CS(=O)C[N+](=O)[O-] + O | -2.092
- methyl: CCSC[N+](=O)[O-] | CCS(=O)C[N+](=O)[O-] + O | -2.072
- hydroxy: O=[N+]([O-])CSCO | O=[N+]([O-])CS(=O)CO + O | -2.048
- acetamido: CC(=O)NCSC[N+](=O)[O-] | CC(=O)NCS(=O)C[N+](=O)[O-] + O | -1.992
- dimethylamino: CN(C)CSC[N+](=O)[O-] | CN(C)CS(=O)C[N+](=O)[O-] + O | -1.989
- nitro: O=[N+]([O-])CSC[N+](=O)[O-] | O=[N+]([O-])CS(=O)C[N+](=O)[O-] + O | -1.863
- cyclopropyl: O=[N+]([O-])CSCC1CC1 | O=[N+]([O-])CS(=O)CC1CC1 + O | -2.041
- H: CSC[N+](=O)[O-] | CS(=O)C[N+](=O)[O-] + O | -2.058
- isopropyl: CC(C)CSC[N+](=O)[O-] | CC(C)CS(=O)C[N+](=O)[O-] + O | -2.032
- phenyl: O=[N+]([O-])CSCc1ccccc1 | O=[N+]([O-])CS(=O)Cc1ccccc1 + O | -2.059
- cyano: N#CCSC[N+](=O)[O-] | N#CCS(=O)C[N+](=O)[O-] + O | -1.991
- fluoro: O=[N+]([O-])CSCF | O=[N+]([O-])CS(=O)CF + O | -1.853
- acetoxy: CC(=O)OCSC[N+](=O)[O-] | CC(=O)OCS(=O)C[N+](=O)[O-] + O | -1.897
- ethynyl: C#CCSC[N+](=O)[O-] | C#CCS(=O)C[N+](=O)[O-] + O | -2.049
- tert-butyl: CC(C)(C)CSC[N+](=O)[O-] | CC(C)(C)CS(=O)C[N+](=O)[O-] + O | -2.038
- vinyl: C=CCSC[N+](=O)[O-] | C=CCS(=O)C[N+](=O)[O-] + O | -2.016

## Proton affinity

substituent: molecule | product | proton affinity (eV)
- 4-methylphenyl: COC(CF)(Cc1ccc(C)cc1)OC | COC(CF)(Cc1ccc(C)cc1)[OH+]C | 8.762
- carboxy: COC(CF)(CC(=O)O)OC | COC(CF)(CC(=O)O)[OH+]C | 8.952
- methylsulfonyl: COC(CF)(CS(C)(=O)=O)OC | COC(CF)(CS(C)(=O)=O)[OH+]C | 8.835
- fluoromethyl: COC(CF)(CCF)OC | COC(CF)(CCF)[OH+]C | 8.698
- H: COC(C)(CF)OC | COC(C)(CF)[OH+]C | 8.639
- fluoro: COC(CF)(CF)OC | COC(CF)(CF)[OH+]C | 8.360